# Computed heats of reaction (gas phase, 298.15 K, ±3 kJ/mol)

| reaction | heat of reaction (kJ/mol) |
| --- | --- |
| NCC1CCCC(C2CC2)N1 + C (methane) ⇌ CC1CCCC(C2CC2)N1 + CN (methylamine) | 23 |
| NCC1CCCC(C2CC2)N1 + [H][H] (hydrogen) ⇌ CCCC1CCCC(CN)N1 | -143 |
| NCC1CCCC(C2CC2)N1 + [H][H] (hydrogen) ⇌ CC(C)C1CCCC(CN)N1 | -150 |
| NCC1CCCC(C2CC2)N1 + ClCl (chlorine) ⇌ NCC1CCCC(C2CC2Cl)N1 + Cl (hydrogen chloride) | -119 |
| CC(=O)Oc1cnc(S)cn1 + ClCl (chlorine) ⇌ CC(=O)Oc1ncc(S)nc1Cl + Cl (hydrogen chloride) | -122 |
| CC(=O)Oc1cnc(S)cn1 + ClCl (chlorine) ⇌ CC(=O)Oc1cnc(S)c(Cl)n1 + Cl (hydrogen chloride) | -124 |
| CC(=O)Oc1cnc(S)cn1 + O[N+](=O)[O-] (nitric acid) ⇌ CC(=O)Oc1cnc(S)c([N+](=O)[O-])n1 + O (water) | -104 |
| CC(=O)Oc1cnc(S)cn1 + C (methane) ⇌ CC (ethane) + O=COc1cnc(S)cn1 | 45 |
| CC(O)c1cccs1 + ClCl (chlorine) ⇌ CC(O)c1cc(Cl)cs1 + Cl (hydrogen chloride) | -118 |
| CC(O)c1cccs1 + ClCl (chlorine) ⇌ CC(O)(Cl)c1cccs1 + Cl (hydrogen chloride) | -142 |
| CC(O)c1cccs1 + ClCl (chlorine) ⇌ OC(CCl)c1cccs1 + Cl (hydrogen chloride) | -121 |
| CC(O)c1cccs1 + O[N+](=O)[O-] (nitric acid) ⇌ CC(O)c1ccc([N+](=O)[O-])s1 + O (water) | -114 |
| NCc1c[nH]c(-c2ccccc2)n1 + O[N+](=O)[O-] (nitric acid) ⇌ NCc1nc(-c2ccccc2)[nH]c1[N+](=O)[O-] + O (water) | -125 |
| NCc1c[nH]c(-c2ccccc2)n1 + O[N+](=O)[O-] (nitric acid) ⇌ NCc1c[nH]c(-c2ccccc2[N+](=O)[O-])n1 + O (water) | -113 |
| NCc1c[nH]c(-c2ccccc2)n1 + ClCl (chlorine) ⇌ NCc1c[nH]c(-c2ccccc2Cl)n1 + Cl (hydrogen chloride) | -122 |
| NCc1c[nH]c(-c2ccccc2)n1 + ClCl (chlorine) ⇌ NC(Cl)c1c[nH]c(-c2ccccc2)n1 + Cl (hydrogen chloride) | -145 |
| CC(C)COC(=O)c1cccc(C(C)(C)C)c1 + ClCl (chlorine) ⇌ CC(CCl)COC(=O)c1cccc(C(C)(C)C)c1 + Cl (hydrogen chloride) | -121 |
| CC(C)COC(=O)c1cccc(C(C)(C)C)c1 + ClCl (chlorine) ⇌ CC(C)COC(=O)c1cccc(C(C)(C)C)c1Cl + Cl (hydrogen chloride) | -83 |
| CC(C)COC(=O)c1cccc(C(C)(C)C)c1 + O[N+](=O)[O-] (nitric acid) ⇌ CC(C)COC(=O)c1ccc([N+](=O)[O-])c(C(C)(C)C)c1 + O (water) | -97 |
| CC(C)COC(=O)c1cccc(C(C)(C)C)c1 + O[N+](=O)[O-] (nitric acid) ⇌ CC(C)COC(=O)c1cc(C(C)(C)C)ccc1[N+](=O)[O-] + O (water) | -105 |
| COP(=O)(O)OCC1CC1 + O (water) ⇌ COP(=O)(O)O (methyl phosphate) + OCC1CC1 (hydroxymethylcyclopropane) | 13 |
| COP(=O)(O)OCC1CC1 + C (methane) ⇌ CC1CC1 (methylcyclopropane) + COP(=O)(O)OC | 26 |
| COP(=O)(O)OCC1CC1 + [H][H] (hydrogen) ⇌ COP(=O)(O)OCC(C)C | -159 |
| COP(=O)(O)OCC1CC1 + O (water) ⇌ CO (methanol) + O=P(O)(O)OCC1CC1 | 14 |
| C[Si](C)(C)C(Br)CCC(=O)O + ClCl (chlorine) ⇌ C[Si](C)(CCl)C(Br)CCC(=O)O + Cl (hydrogen chloride) | -106 |
| C[Si](C)(C)C(Br)CCC(=O)O + CN (methylamine) ⇌ CNC(=O)CCC(Br)[Si](C)(C)C + O (water) | -29 |
| C[Si](C)(C)C(Br)CCC(=O)O + C (methane) ⇌ CC(Br)[Si](C)(C)C + CCC(=O)O (propionic acid) | 16 |
| C[Si](C)(C)C(Br)CCC(=O)O + CO (methanol) ⇌ COC(=O)CCC(Br)[Si](C)(C)C + O (water) | -21 |